Electron affinities of radicals, computed (gas phase, 298.15 K, ±0.02 eV)

radical                  anion                     electron affinity (eV)
C[C](O)C(C)=O            CC(=O)[C-](C)O            1.223
CC(=O)[C](O)Cc1ccccc1    CC(=O)[C-](O)Cc1ccccc1    1.475
CC(=O)[C](O)CCCl         CC(=O)[C-](O)CCCl         1.625
CC(=O)[C](O)CO           CC(=O)[C-](O)CO           1.672
CC(=O)[C](O)CC=O         CC(=O)[C-](O)CC=O         1.714
CC(=O)[CH]C(C)O          CC(=O)[CH-]C(C)O          2.178
[CH2]C(=O)C(C)O          [CH2-]C(=O)C(C)O          2.252
CC(=O)C(C)[O]            CC(=O)C(C)[O-]            2.298
[CH2]C(=O)CC(C)O         [CH2-]C(=O)CC(C)O         2.324
[CH2]C(=O)C(O)Cc1ccccc1  [CH2-]C(=O)C(O)Cc1ccccc1  2.386
[CH2]C(=O)C(O)CCCl       [CH2-]C(=O)C(O)CCCl       2.450
CC(=O)CC(C)[O]           CC(=O)CC(C)[O-]           2.455
[CH2]C(=O)C(O)CO         [CH2-]C(=O)C(O)CO         2.522
CC(=O)C([O])Cc1ccccc1    CC(=O)C([O-])Cc1ccccc1    2.576
[CH2]C(=O)C(O)CC=O       [CH2-]C(=O)C(O)CC=O       2.588
CC(=O)C(O)[CH]C=O        CC(=O)C(O)[CH-]C=O        2.620
CC(=O)C([O])CCCl         CC(=O)C([O-])CCCl         2.684
CC(=O)C([O])CC=O         CC(=O)C([O-])CC=O         2.735
CC(=O)C(O)C[O]           CC(=O)C(O)C[O-]           2.842
CC(=O)C([O])CO           CC(=O)C([O-])CO           2.880